Computed enthalpies of isomers (isolated molecules, 298.15 K)

**C13H14FNO2 (±1.1 kJ/mol)**

| isomer | ΔH relative to the lowest isomer listed (kJ/mol) |
| --- | --- |
| C=C[C@H](N/C=C\c1ccc(F)cc1)OC(C)=O | 1 |
| C=C[C@H](N/C=C/c1ccc(F)cc1)OC(C)=O | 0 |

**C6H12NO3P (±2 kJ/mol)**

| isomer | ΔH relative to the lowest isomer listed (kJ/mol) |
| --- | --- |
| COC(=O)/C(CP(C)C)=N/O | 234 |
| CP(C)CC(=O)OC(=O)CN | 58 |
| CP(C)CNC(=O)CC(=O)O | 0 |
| CP(C)COC(=O)CC(N)=O | 21 |

**C10H8FNO2 (±3 kJ/mol)**

| isomer | ΔH relative to the lowest isomer listed (kJ/mol) |
| --- | --- |
| CC(=O)Oc1ccc2c(F)c[nH]c2c1 | 0 |
| COc1cc(-c2ccc(F)cc2)on1 | 172 |

**C5H10BNO4 (±0.9 kJ/mol)**

| isomer | ΔH relative to the lowest isomer listed (kJ/mol) |
| --- | --- |
| COC/C=N/C(=O)CB(O)O | 0 |
| COC/C=N\C(=O)CB(O)O | 3 |

**C12H13NO (±3 kJ/mol)**

| isomer | ΔH relative to the lowest isomer listed (kJ/mol) |
| --- | --- |
| C#Cc1cccc(CCNC(C)=O)c1 | 52 |
| NCCc1cccc(-c2ccco2)c1 | 0 |

**C6H3ClN4O2 (±1 kJ/mol)**

| isomer | ΔH relative to the lowest isomer listed (kJ/mol) |
| --- | --- |
| Clc1cnoc1/N=C/c1ncno1 | 0 |
| Clc1cnoc1/N=C\c1ncno1 | 25 |

**C5H7BrO3 (±1.7 kJ/mol)**

| isomer | ΔH relative to the lowest isomer listed (kJ/mol) |
| --- | --- |
| O=C(O)C[C@H](O)/C=C\Br | 2 |
| CC(=O)O/C=C\[C@H](O)Br | 32 |
| O=C(/C=C/CO)OCBr | 66 |
| O=C(O)C/C=C/[C@H](O)Br | 0 |

**C11H9Cl (±0.9 kJ/mol)**

| isomer | ΔH relative to the lowest isomer listed (kJ/mol) |
| --- | --- |
| C#C/C=C\c1cccc(CCl)c1 | 2 |
| C#C/C=C/c1cccc(CCl)c1 | 0 |